# Isomers, calculated (isolated molecules, 298.15 K, from a machine-learned potential, ±0.9 kJ/mol)

## C12H15F2N3

isomer: enthalpy above the lowest of these (kJ/mol)
C=C[C@@H]1C[C@@H]2Cc3[nH]cnc3N[C@@]2(C(F)F)C1: 13.7
C=C[C@@H]1C[C@H]2Cc3[nH]cnc3N[C@]2(C(F)F)C1: 13.5
C=C[C@@H]1C[C@H]2Cc3[nH]cnc3N[C@@]2(C(F)F)C1: 1.3
C=C[C@@H]1C[C@@H]2Cc3[nH]cnc3N[C@]2(C(F)F)C1: 0.0

## C9H11N3O

Nc1ccc([C@@H]2NC(=O)[C@H]2N)cc1: 0.0
Nc1ccc([C@@H]2NC(=O)[C@@H]2N)cc1: 0.3

## C8H11NO2

N#CC[C@@H](CC=O)C[C@H]1CO1: 0.0
N#CC[C@@H](CC=O)C[C@@H]1CO1: 0.8

## C10H19NO

CC[C@@H]1CC[C@@]2(O)NCCC[C@H]12: 12.4
CC[C@@H]1CC[C@@]2(O)NCCC[C@@H]12: 0.0
CC[C@@H]1CC[C@]2(O)NCCC[C@@H]12: 6.1
CC[C@@H]1CC[C@]2(O)NCCC[C@H]12: 0.9

## C5H11NO

CC/C(=N\C)OC: 122.2
NC[C@@H]1CCCO1: 104.9
C=C[C@@H](CN)CO: 143.7
C=C(O)CN(C)C: 154.0
CCC/N=C/CO: 125.8
CC(=O)NC(C)C: 0.0

## C8H12OS

C=CC[C@@H](C=C)O/C=C/S: 13.8
C=CC[C@@H](C=C)O/C=C\S: 0.0